Bond dissociation enthalpies (computed, gas phase, 298.15 K, ±0.5 kcal/mol)

CC(CN)[N+](=O)[O-]

bond	radicals formed	bond dissociation enthalpy (kcal/mol)
C-C	[CH3] + NC[CH][N+](=O)[O-]	88.8
C-C	C[CH][N+](=O)[O-] + [CH2]N	80.4
C-N	[CH2]C(C)[N+](=O)[O-] + [NH2]	87.8
C-H	[CH2]C(CN)[N+](=O)[O-] + [H]	102.8
C-H	C[C](CN)[N+](=O)[O-] + [H]	95.3
C-H	CC([CH]N)[N+](=O)[O-] + [H]	90.1
N-H	CC(C[NH])[N+](=O)[O-] + [H]	101.1
C-N	C[CH]CN + O=[N+][O-]	63.9

CCc1c[nH]cc1Cc1ccc(P(C)C)cc1

bond	radicals formed	bond dissociation enthalpy (kcal/mol)
C-C	[CH3] + [CH2]c1c[nH]cc1Cc1ccc(P(C)C)cc1	78.4
C-C	[CH2]C + CP(C)c1ccc(Cc2[c]c[nH]c2)cc1	109.7
C-C	CCc1[c]c[nH]c1 + [CH2]c1ccc(P(C)C)cc1	97.8
C-C	[CH2]c1c[nH]cc1CC + CP(C)c1cc[c]cc1	92.3
C-P	CCc1c[nH]cc1Cc1cc[c]cc1 + C[P]C	85.6
C-P	CCc1c[nH]cc1Cc1ccc([P]C)cc1 + [CH3]	69.9
C-H	[CH2]Cc1c[nH]cc1Cc1ccc(P(C)C)cc1 + [H]	101.4
C-H	C[CH]c1c[nH]cc1Cc1ccc(P(C)C)cc1 + [H]	88.1
C-H	CCc1[c][nH]cc1Cc1ccc(P(C)C)cc1 + [H]	119.2
N-H	CCC1=C[N]C=C1Cc1ccc(P(C)C)cc1 + [H]	93.1
C-H	CCc1c[nH][c]c1Cc1ccc(P(C)C)cc1 + [H]	119.5
C-H	CCc1c[nH]cc1[CH]c1ccc(P(C)C)cc1 + [H]	81.8
C-H	CCc1c[nH]cc1Cc1[c]cc(P(C)C)cc1 + [H]	112.4
C-H	CCc1c[nH]cc1Cc1c[c]c(P(C)C)cc1 + [H]	111.1
C-H	[CH2]P(C)c1ccc(Cc2c[nH]cc2CC)cc1 + [H]	96.9

NC(O)COc1ccccc1

bond	radicals formed	bond dissociation enthalpy (kcal/mol)
C-N	[NH2] + O[CH]COc1ccccc1	89.5
C-O	N[CH]COc1ccccc1 + [OH]	94.6
C-C	N[CH]O + [CH2]Oc1ccccc1	86.4
C-O	[CH2]C(N)O + [O]c1ccccc1	69.1
C-O	NC(O)C[O] + [c]1ccccc1	101.7
N-H	[NH]C(O)COc1ccccc1 + [H]	102.6
C-H	N[C](O)COc1ccccc1 + [H]	94.7
O-H	NC([O])COc1ccccc1 + [H]	108.6
C-H	NC(O)[CH]Oc1ccccc1 + [H]	98.6
C-H	NC(O)COc1[c]cccc1 + [H]	112.8
C-H	NC(O)COc1c[c]ccc1 + [H]	112.5
C-H	NC(O)COc1cc[c]cc1 + [H]	113.7

C#Cc1cc(C#N)nc(OC)c1

bond	radicals formed	bond dissociation enthalpy (kcal/mol)
C-C	[C]#C + COc1c[c]cc(C#N)n1	139.0
C-C	C#Cc1c[c]nc(OC)c1 + [C]#N	127.0
C-O	C#Cc1c[c]nc(C#N)c1 + C[O]	106.3
C-O	C#Cc1cc([O])nc(C#N)c1 + [CH3]	77.7
C-H	[C]#Cc1cc(C#N)nc(OC)c1 + [H]	134.1
C-H	C#Cc1[c]c(C#N)nc(OC)c1 + [H]	117.2
C-H	C#Cc1cc(C#N)nc(O[CH2])c1 + [H]	99.2
C-H	C#Cc1[c]c(OC)nc(C#N)c1 + [H]	116.5